## Isomers (calculated, gas phase, 298.15 K)

### C11H21N3O3S (±1.2 kJ/mol)

| isomer | ΔH relative to the lowest isomer listed (kJ/mol) |
| --- | --- |
| CS[C@H]1CC[C@H](CNO)N[C@H]2CC[C@H]([N+](=O)[O-])[C@H]21 | 13 |
| CS[C@H]1CC[C@H](CNO)N[C@@H]2CC[C@H]([N+](=O)[O-])[C@H]21 | 10 |
| CS[C@H]1CC[C@@H](CNO)N[C@H]2CC[C@H]([N+](=O)[O-])[C@@H]21 | 9 |
| CS[C@H]1CC[C@H](CNO)N[C@@H]2CC[C@H]([N+](=O)[O-])[C@@H]21 | 0 |

### C10H16 (±0.8 kJ/mol)

| isomer | ΔH relative to the lowest isomer listed (kJ/mol) |
| --- | --- |
| C=C(/C=C/C1CC1)C(C)C | 0 |
| C=C(/C=C\C1CC1)C(C)C | 6 |

### C7H8 (±0.7 kJ/mol)

| isomer | ΔH relative to the lowest isomer listed (kJ/mol) |
| --- | --- |
| C#C/C=C/CC=C | 2 |
| C#C/C=C\CC=C | 0 |

### C10H14O2 (±0.9 kJ/mol)

| isomer | ΔH relative to the lowest isomer listed (kJ/mol) |
| --- | --- |
| C=CO[C@H](/C=C\C1CC1)C(C)=O | 0 |
| C=CO[C@H](/C=C/C1CC1)C(C)=O | 5 |

### C15H21NOS (±1.2 kJ/mol)

| isomer | ΔH relative to the lowest isomer listed (kJ/mol) |
| --- | --- |
| c1ccc(CO[C@]23CNCC[C@@H]2CCSC3)cc1 | 19 |
| c1ccc(CO[C@]23CNCC[C@H]2CCSC3)cc1 | 0 |

### C10H12FNO (±1 kJ/mol)

| isomer | ΔH relative to the lowest isomer listed (kJ/mol) |
| --- | --- |
| Nc1ccc([C@H](F)C[C@H]2CO2)cc1 | 0 |
| Nc1ccc([C@H](F)C[C@@H]2CO2)cc1 | 0 |

### C12H15NO2 (±1 kJ/mol)

| isomer | ΔH relative to the lowest isomer listed (kJ/mol) |
| --- | --- |
| CC(=O)N[C@H](O)/C=C\c1ccc(C)cc1 | 8 |
| CC(=O)N[C@H](O)/C=C/c1ccc(C)cc1 | 0 |

### C6H9ClF2 (±1.7 kJ/mol)

| isomer | ΔH relative to the lowest isomer listed (kJ/mol) |
| --- | --- |
| FC(F)[C@H]1CCC[C@H]1Cl | 0 |
| C=CCC[C@H](Cl)C(F)F | 74 |